## Geometry and vibrations, calculated (gas phase, Å, at the energy minimum)

### CC(=O)[C@@H](N)CC(C)C, C7H15NO

Frequencies (harmonic, cm-1): 37, 59, 95, 137, 139, 160, 225, 238, 256, 307, 335, 378, 405, 432, 483, 579, 630, 804, 835, 874, 932, 944, 968, 974, 980, 999, 1040, 1087, 1150, 1173, 1204, 1211, 1240, 1290, 1331, 1342, 1380, 1388, 1400, 1406, 1410, 1421, 1477, 1480, 1488, 1496, 1502, 1510, 1521, 1672, 1771, 3005, 3021, 3023, 3025, 3046, 3052, 3068, 3095, 3102, 3110, 3118, 3120, 3159, 3488, 3565
Zero-point energy: 566 kJ/mol
Entropy at 298.15 K (vibrations below 60 cm^-1 counted as 60): 439.5 J/(mol K)
Rotational constants (GHz): 2.704, 0.863, 0.785

24
C7H15NO
C 0.75 0.52 2.84
C 0.81 -0.78 2.08
O 0.86 -1.85 2.66
C 0.79 -0.71 0.56
N 0.96 -1.99 -0.10
C -0.51 -0.04 0.10
C -0.64 0.12 -1.42
C 0.50 0.94 -2.00
C -1.99 0.75 -1.75
H 1.24 1.33 2.30
H 1.20 0.39 3.82
H -0.30 0.80 2.98
H 1.63 -0.07 0.27
H 0.15 -2.57 0.12
H 1.74 -2.47 0.32
H -1.35 -0.63 0.47
H -0.59 0.95 0.56
H -0.61 -0.88 -1.86
H 0.55 1.92 -1.52
H 0.34 1.10 -3.07
H 1.46 0.44 -1.88
H -2.81 0.17 -1.33
H -2.13 0.82 -2.82
H -2.05 1.76 -1.33

### CC(=O)[C@@H](N)CC1CC1, C7H13NO

Frequencies (harmonic, cm-1): 54, 63, 88, 99, 142, 203, 232, 278, 333, 370, 400, 485, 597, 620, 780, 803, 821, 848, 882, 920, 956, 974, 989, 996, 1046, 1048, 1074, 1123, 1150, 1156, 1195, 1204, 1225, 1238, 1288, 1324, 1353, 1392, 1422, 1428, 1473, 1473, 1481, 1489, 1519, 1671, 1772, 3022, 3043, 3046, 3070, 3116, 3136, 3144, 3164, 3189, 3224, 3239, 3487, 3570
Zero-point energy: 508 kJ/mol
Entropy at 298.15 K (vibrations below 60 cm^-1 counted as 60): 423.7 J/(mol K)
Rotational constants (GHz): 2.993, 0.880, 0.777

22
C7H13NO
C 1.79 2.09 0.76
C 0.45 2.12 0.07
O 0.11 3.05 -0.62
C -0.47 0.92 0.27
N -1.87 1.22 0.08
C -0.05 -0.17 -0.72
C -0.73 -1.48 -0.44
C -0.11 -2.41 0.57
C -0.08 -2.76 -0.90
H 2.41 2.90 0.41
H 1.63 2.19 1.84
H 2.28 1.13 0.60
H -0.33 0.53 1.28
H -1.96 1.83 -0.74
H -2.22 1.77 0.86
H -0.30 0.18 -1.73
H 1.04 -0.32 -0.69
H -1.80 -1.45 -0.46
H 0.82 -2.11 1.02
H -0.76 -2.98 1.21
H -0.72 -3.56 -1.24
H 0.86 -2.68 -1.41

### CC(=O)[C@@H](N)CCN, C5H12N2O

Frequencies (harmonic, cm-1): 50, 62, 129, 147, 185, 206, 274, 326, 352, 393, 424, 485, 559, 633, 790, 849, 892, 902, 971, 982, 990, 1013, 1068, 1133, 1154, 1184, 1194, 1223, 1312, 1324, 1364, 1381, 1396, 1410, 1439, 1476, 1478, 1490, 1514, 1651, 1671, 1771, 2964, 3002, 3034, 3047, 3069, 3090, 3121, 3159, 3486, 3501, 3563, 3594
Zero-point energy: 466 kJ/mol
Entropy at 298.15 K (vibrations below 60 cm^-1 counted as 60): 405.2 J/(mol K)
Rotational constants (GHz): 3.836, 1.177, 0.967

20
C5H12N2O
C -1.92 -1.86 -0.56
C -1.51 -0.48 -1.01
O -2.28 0.24 -1.61
C -0.09 -0.02 -0.67
N 0.24 1.28 -1.23
C 0.13 -0.05 0.84
C 1.56 0.25 1.26
N 1.86 1.68 1.17
H -2.71 -2.23 -1.21
H -2.30 -1.81 0.46
H -1.08 -2.55 -0.56
H 0.58 -0.76 -1.12
H -0.35 1.98 -0.79
H -0.03 1.30 -2.21
H -0.14 -1.04 1.21
H -0.54 0.68 1.32
H 1.68 -0.04 2.31
H 2.24 -0.38 0.68
H 2.79 1.86 1.54
H 1.86 1.95 0.19

### CC(=O)[C@@H](N)CCl, C4H8ClNO

Frequencies (harmonic, cm-1): 66, 98, 162, 186, 202, 263, 351, 412, 448, 573, 653, 694, 786, 893, 956, 974, 996, 1052, 1150, 1172, 1194, 1266, 1324, 1352, 1393, 1402, 1471, 1487, 1492, 1676, 1780, 2998, 3042, 3106, 3114, 3162, 3172, 3492, 3569
Zero-point energy: 320 kJ/mol
Entropy at 298.15 K (vibrations below 60 cm^-1 counted as 60): 376.7 J/(mol K)
Rotational constants (GHz): 2.776, 1.674, 1.369

15
C4H8ClNO
C -1.26 1.46 -0.16
C 0.03 0.95 0.43
O 0.55 1.47 1.39
C 0.70 -0.24 -0.26
N 1.86 -0.76 0.44
C -0.28 -1.36 -0.54
Cl -1.03 -1.95 0.97
H -1.47 2.45 0.25
H -2.07 0.78 0.11
H -1.20 1.51 -1.25
H 1.02 0.13 -1.24
H 1.55 -1.20 1.29
H 2.44 0.02 0.73
H -1.09 -1.04 -1.19
H 0.24 -2.21 -0.98

### CC(=O)[C@@H](N)CS, C4H9NOS

Frequencies (harmonic, cm-1): 81, 118, 160, 190, 230, 278, 339, 362, 427, 452, 568, 655, 689, 753, 820, 875, 954, 981, 1022, 1031, 1124, 1196, 1202, 1244, 1289, 1346, 1388, 1417, 1469, 1485, 1491, 1634, 1776, 2689, 2950, 3046, 3068, 3120, 3120, 3164, 3508, 3610
Zero-point energy: 343 kJ/mol
Entropy at 298.15 K (vibrations below 60 cm^-1 counted as 60): 377.5 J/(mol K)
Rotational constants (GHz): 2.781, 1.682, 1.367

16
C4H9NOS
C -1.56 -0.44 1.24
C -0.16 -0.77 0.82
O 0.33 -1.86 1.03
C 0.65 0.33 0.14
N 1.86 -0.24 -0.42
C -0.14 1.06 -0.94
S -0.74 -0.05 -2.24
H -1.92 -1.20 1.93
H -1.61 0.54 1.71
H -2.20 -0.42 0.36
H 0.86 1.06 0.94
H 2.08 -1.10 0.07
H 2.64 0.39 -0.34
H 0.49 1.83 -1.38
H -1.02 1.55 -0.52
H 0.44 -0.68 -2.38

### CC(=O)[C@@H](N)Cc1ccc(Cl)cc1, C10H12ClNO

Frequencies (harmonic, cm-1): 40, 49, 56, 81, 134, 149, 221, 243, 256, 271, 303, 349, 376, 398, 416, 460, 523, 610, 618, 643, 681, 734, 757, 827, 846, 855, 904, 941, 965, 984, 986, 1026, 1036, 1043, 1113, 1120, 1137, 1162, 1194, 1197, 1229, 1254, 1309, 1331, 1354, 1357, 1392, 1414, 1439, 1469, 1481, 1491, 1532, 1620, 1648, 1666, 1771, 3035, 3048, 3058, 3105, 3109, 3160, 3174, 3182, 3211, 3212, 3485, 3571
Zero-point energy: 531 kJ/mol
Entropy at 298.15 K (vibrations below 60 cm^-1 counted as 60): 478.4 J/(mol K)
Rotational constants (GHz): 1.619, 0.343, 0.321

25
C10H12ClNO
C 2.04 -0.82 0.68
C 0.78 -1.11 1.44
O 0.65 -0.87 2.62
C -0.39 -1.73 0.66
N -1.04 -2.82 1.39
C -1.44 -0.64 0.40
C -0.88 0.53 -0.36
C -0.46 1.69 0.30
C 0.12 2.74 -0.39
C 0.29 2.64 -1.76
Cl 1.02 3.94 -2.63
C -0.12 1.51 -2.45
C -0.70 0.46 -1.75
H 1.82 -0.21 -0.19
H 2.46 -1.76 0.31
H 2.76 -0.32 1.32
H -0.03 -2.12 -0.29
H -1.21 -2.51 2.34
H -0.41 -3.61 1.46
H -2.26 -1.10 -0.15
H -1.82 -0.31 1.36
H -0.59 1.76 1.37
H 0.44 3.63 0.13
H 0.01 1.45 -3.52
H -1.03 -0.42 -2.28